**Isomers of C8H12O4S, computed (gas phase, 298.15 K, ±1 kJ/mol)**

isomer,relative enthalpy (kJ/mol)
CS(=O)(=O)/C(=C\CC(=O)O)C1CC1,0.0
CS(=O)(=O)/C(=C/CC(=O)O)C1CC1,2.3